Conformers, computed (isolated molecules, atoms numbered as in the SMILES, hydrogens last, from a machine-learned potential, ±0.004 eV)

**NC(=O)[C@H]1CC[C@H]2OC[C@H](B(O)O)C[C@H](CCO)C[C@H]2CNC1**

| conformer | shape | energy above the lowest (eV) |
| --- | --- | --- |
| 1 | H24-N1-C2-O3 175°; N1-C2-C4-C5 104°; C9-C10-B11-O12 74°; C10-B11-O12-H35 3°; C10-B11-O13-H36 -3° | 0.000 |
| 2 | H24-N1-C2-O3 174°; N1-C2-C4-C5 108°; C9-C10-B11-O12 -103°; C10-B11-O12-H35 -4°; C10-B11-O13-H36 3° | 0.001 |
| 3 | H24-N1-C2-O3 7°; N1-C2-C4-C5 106°; C9-C10-B11-O12 -156°; C10-B11-O12-H35 -177°; C10-B11-O13-H36 177° | 0.014 |
| 4 | H24-N1-C2-O3 -172°; N1-C2-C4-C5 -44°; C9-C10-B11-O12 148°; C10-B11-O12-H35 -4°; C10-B11-O13-H36 3°; hydrogen bond O13-H···O8 1.92 Å | 0.053 |
| 5 | H24-N1-C2-O3 -1°; N1-C2-C4-C5 128°; C9-C10-B11-O12 -165°; C10-B11-O12-H35 6°; C10-B11-O13-H36 173° | 0.058 |

**NC(=O)[C@H]1CC[C@H]2OC[C@H](B(O)O)C[C@H](CCO)C[C@@H]2CNC1**

| conformer | shape | energy above the lowest (eV) |
| --- | --- | --- |
| 1 | H24-N1-C2-O3 169°; N1-C2-C4-C5 16°; C9-C10-B11-O12 145°; C10-B11-O12-H35 -3°; C10-B11-O13-H36 0°; hydrogen bond O13-H···O8 1.99 Å | 0.000 |
| 2 | H24-N1-C2-O3 -7°; N1-C2-C4-C5 -23°; C9-C10-B11-O12 1°; C10-B11-O12-H35 180°; C10-B11-O13-H36 1° | 0.028 |
| 3 | H24-N1-C2-O3 8°; N1-C2-C4-C5 101°; C9-C10-B11-O12 22°; C10-B11-O12-H35 177°; C10-B11-O13-H36 -178° | 0.088 |
| 4 | H24-N1-C2-O3 -5°; N1-C2-C4-C5 -19°; C9-C10-B11-O12 55°; C10-B11-O12-H35 1°; C10-B11-O13-H36 0° | 0.125 |
| 5 | H24-N1-C2-O3 177°; N1-C2-C4-C5 103°; C9-C10-B11-O12 -27°; C10-B11-O12-H35 2°; C10-B11-O13-H36 -4° | 0.142 |

**NC(=O)[C@H]1CC[C@H]2OC[C@@H](B(O)O)C[C@@H](CCO)C[C@@H]2CNC1**

| conformer | shape | energy above the lowest (eV) |
| --- | --- | --- |
| 1 | H24-N1-C2-O3 -9°; N1-C2-C4-C5 -105°; C9-C10-B11-O12 1°; C10-B11-O12-H35 -179°; C10-B11-O13-H36 180°; hydrogen bond N1-H···N22 2.12 Å | 0.000 |
| 2 | H24-N1-C2-O3 7°; N1-C2-C4-C5 38°; C9-C10-B11-O12 -9°; C10-B11-O12-H35 1°; C10-B11-O13-H36 179° | 0.005 |
| 3 | H24-N1-C2-O3 -164°; N1-C2-C4-C5 -105°; C9-C10-B11-O12 20°; C10-B11-O12-H35 179°; C10-B11-O13-H36 -177°; hydrogen bond N1-H···N22 2.11 Å | 0.017 |
| 4 | H24-N1-C2-O3 164°; N1-C2-C4-C5 34°; C9-C10-B11-O12 8°; C10-B11-O12-H35 180°; C10-B11-O13-H36 -179° | 0.115 |
| 5 | H24-N1-C2-O3 180°; N1-C2-C4-C5 142°; C9-C10-B11-O12 -169°; C10-B11-O12-H35 -179°; C10-B11-O13-H36 180° | 0.168 |

**NC(=O)[C@H]1CC[C@@H]2OC[C@H](B(O)O)C[C@H](CCO)C[C@@H]2CNC1**

| conformer | shape | energy above the lowest (eV) |
| --- | --- | --- |
| 1 | H24-N1-C2-O3 -165°; N1-C2-C4-C5 -105°; C9-C10-B11-O12 -1°; C10-B11-O12-H35 179°; C10-B11-O13-H36 0°; hydrogen bond N1-H···N22 2.10 Å; hydrogen bond O13-H···O18 2.10 Å | 0.000 |
| 2 | H24-N1-C2-O3 177°; N1-C2-C4-C5 -80°; C9-C10-B11-O12 3°; C10-B11-O12-H35 178°; C10-B11-O13-H36 -179°; hydrogen bond N1-H···N22 2.13 Å | 0.203 |
| 3 | H24-N1-C2-O3 175°; N1-C2-C4-C5 114°; C9-C10-B11-O12 -2°; C10-B11-O12-H35 177°; C10-B11-O13-H36 1° | 0.259 |
| 4 | H24-N1-C2-O3 -6°; N1-C2-C4-C5 -24°; C9-C10-B11-O12 -6°; C10-B11-O12-H35 -1°; C10-B11-O13-H36 -1° | 0.417 |
| 5 | H24-N1-C2-O3 177°; N1-C2-C4-C5 -99°; C9-C10-B11-O12 -4°; C10-B11-O12-H35 177°; C10-B11-O13-H36 -178° | 0.468 |

**FC(F)[C@H]1S[C@H]2NCC[C@H](Sc3csnn3)C[C@@H]21**

| conformer | shape | energy above the lowest (eV) |
| --- | --- | --- |
| 1 | F1-C2-C4-S5 70°; C9-C10-S11-C12 66°; C10-S11-C12-C13 -158° | 0.000 |
| 2 | F1-C2-C4-S5 -61°; C9-C10-S11-C12 65°; C10-S11-C12-C13 -154° | 0.035 |
| 3 | F1-C2-C4-S5 70°; C9-C10-S11-C12 -80°; C10-S11-C12-C13 -138° | 0.037 |
| 4 | F1-C2-C4-S5 -61°; C9-C10-S11-C12 -80°; C10-S11-C12-C13 -131° | 0.069 |
| 5 | F1-C2-C4-S5 -60°; C9-C10-S11-C12 -78°; C10-S11-C12-C13 -147° | 0.070 |

**FC(F)[C@H]1S[C@H]2NCC[C@@H](Sc3csnn3)C[C@@H]21**

| conformer | shape | energy above the lowest (eV) |
| --- | --- | --- |
| 1 | F1-C2-C4-S5 71°; C9-C10-S11-C12 -62°; C10-S11-C12-C13 149° | 0.000 |
| 2 | F1-C2-C4-S5 71°; C9-C10-S11-C12 -166°; C10-S11-C12-C13 -133° | 0.032 |
| 3 | F1-C2-C4-S5 -171°; C9-C10-S11-C12 -175°; C10-S11-C12-C13 -142° | 0.039 |
| 4 | F1-C2-C4-S5 -60°; C9-C10-S11-C12 -69°; C10-S11-C12-C13 170° | 0.069 |
| 5 | F1-C2-C4-S5 -175°; C9-C10-S11-C12 65°; C10-S11-C12-C13 -180° | 0.087 |